**Computed conformers (gas phase, atoms numbered as in the SMILES, hydrogens last, ±0.004 eV)**

**NCC1=C[C@@H](c2ccncc2)C1**

conformer: shape, energy above the lowest (eV)
1: H13-N1-C2-C3 -59°; N1-C2-C3-C4 -2°; C4-C5-C6-C7 -143°, 0.000
2: H13-N1-C2-C3 -178°; N1-C2-C3-C4 5°; C4-C5-C6-C7 40°, 0.020
3: H13-N1-C2-C3 68°; N1-C2-C3-C4 -125°; C4-C5-C6-C7 41°, 0.029
4: H13-N1-C2-C3 175°; N1-C2-C3-C4 124°; C4-C5-C6-C7 42°, 0.032

**C[S@@](=O)/C=N/CC=O**

1: C1-S2-C4-N5 89°; C4-N5-C6-C7 82°; N5-C6-C7-O8 -18°, 0.000
2: C1-S2-C4-N5 48°; C4-N5-C6-C7 -129°; N5-C6-C7-O8 148°, 0.008
3: C1-S2-C4-N5 63°; C4-N5-C6-C7 132°; N5-C6-C7-O8 -149°, 0.008
4: C1-S2-C4-N5 83°; C4-N5-C6-C7 131°; N5-C6-C7-O8 -148°, 0.012
5: C1-S2-C4-N5 40°; C4-N5-C6-C7 -71°; N5-C6-C7-O8 19°, 0.040

15
C[S@@](=O)/C=N/CC=O conformer 1, 0.000 eV
C 0.585 -0.992 2.109
S -0.316 -2.038 0.952
O -1.635 -2.331 1.557
C -0.604 -0.692 -0.207
N 0.240 -0.448 -1.110
C -0.017 0.709 -1.938
C 0.434 1.987 -1.259
O 0.655 2.080 -0.079
H 1.480 -0.620 1.615
H -0.060 -0.173 2.418
H 0.840 -1.620 2.959
H -1.557 -0.176 -0.036
H -1.082 0.842 -2.167
H 0.513 0.614 -2.886
H 0.523 2.858 -1.928

15
C[S@@](=O)/C=N/CC=O conformer 2, 0.008 eV
C 1.371 -1.045 -1.920
S -0.010 0.049 -2.269
O -0.991 -0.690 -3.095
C -0.687 0.033 -0.594
N 0.038 0.218 0.420
C -0.617 0.257 1.714
C -0.186 1.497 2.466
O -0.906 2.081 3.234
H 1.956 -0.608 -1.115
H 1.953 -1.115 -2.835
H 0.973 -2.018 -1.640
H -1.774 -0.105 -0.599
H -0.259 -0.599 2.295
H -1.707 0.218 1.666
H 0.848 1.826 2.272

15
C[S@@](=O)/C=N/CC=O conformer 3, 0.008 eV
C -0.003 -2.450 0.093
S -1.534 -1.661 0.612
O -1.758 -1.991 2.036
C -0.857 0.015 0.609
N -0.442 0.544 -0.455
C 0.049 1.908 -0.382
C 1.380 2.012 -1.091
O 2.243 2.782 -0.758
H 0.282 -2.039 -0.873
H 0.757 -2.262 0.849
H -0.210 -3.514 0.017
H -0.906 0.482 1.599
H -0.649 2.542 -0.936
H 0.144 2.295 0.635
H 1.504 1.338 -1.955

15
C[S@@](=O)/C=N/CC=O conformer 4, 0.012 eV
C -1.700 0.782 1.670
S -1.509 1.733 0.153
O -1.114 3.105 0.539
C 0.025 0.913 -0.330
N -0.007 -0.199 -0.920
C 1.259 -0.796 -1.301
C 1.296 -2.243 -0.864
O 2.307 -2.802 -0.526
H -1.829 -0.266 1.409
H -2.588 1.167 2.165
H -0.823 0.935 2.295
H 0.915 1.506 -0.089
H 2.137 -0.273 -0.914
H 1.305 -0.801 -2.395
H 0.324 -2.763 -0.891

**C[S@@](=O)/C=N\CC=O**

1: C1-S2-C4-N5 -116°; C4-N5-C6-C7 70°; N5-C6-C7-O8 -7°, 0.000
2: C1-S2-C4-N5 126°; C4-N5-C6-C7 -68°; N5-C6-C7-O8 21°, 0.029
3: C1-S2-C4-N5 -134°; C4-N5-C6-C7 -62°; N5-C6-C7-O8 10°, 0.052
4: C1-S2-C4-N5 86°; C4-N5-C6-C7 -110°; N5-C6-C7-O8 120°, 0.096
5: C1-S2-C4-N5 -145°; C4-N5-C6-C7 86°; N5-C6-C7-O8 152°, 0.134

15
C[S@@](=O)/C=N\CC=O conformer 1, 0.000 eV
C -0.392 -1.721 1.403
S 1.015 -0.617 1.196
O 1.631 -0.897 -0.122
C 0.019 0.896 1.121
N -0.135 1.725 0.182
C 0.357 1.459 -1.155
C -0.416 0.375 -1.863
O -1.273 -0.305 -1.359
H 0.023 -2.720 1.512
H -1.026 -1.647 0.524
H -0.929 -1.441 2.308
H -0.397 1.127 2.103
H 1.403 1.151 -1.180
H 0.255 2.370 -1.747
H -0.134 0.245 -2.922

15
C[S@@](=O)/C=N\CC=O conformer 2, 0.029 eV
C -0.773 1.221 1.699
S -0.071 1.429 0.060
O 0.694 2.700 0.081
C 1.205 0.151 0.284
N 1.437 -0.848 -0.451
C 0.532 -1.164 -1.534
C -0.827 -1.640 -1.077
O -1.284 -1.429 0.017
H 0.021 1.374 2.428
H -1.529 1.994 1.807
H -1.213 0.230 1.778
H 1.895 0.410 1.087
H 0.976 -1.940 -2.156
H 0.342 -0.299 -2.182
H -1.405 -2.188 -1.839

15
C[S@@](=O)/C=N\CC=O conformer 3, 0.052 eV
C -1.956 1.554 -0.748
S -0.409 0.680 -1.049
O 0.654 1.473 -0.385
C -0.848 -0.709 0.034
N -0.144 -1.269 0.918
C 1.239 -0.901 1.145
C 2.130 -1.142 -0.050
O 1.735 -1.427 -1.151
H -1.889 2.483 -1.307
H -2.052 1.758 0.316
H -2.789 0.959 -1.117
H -1.860 -1.074 -0.143
H 1.358 0.151 1.407
H 1.624 -1.503 1.969
H 3.207 -1.034 0.162

15
C[S@@](=O)/C=N\CC=O conformer 4, 0.096 eV
C 0.767 1.744 -0.335
S 1.276 0.308 -1.298
O 2.728 0.430 -1.551
C 1.173 -0.857 0.103
N 0.177 -1.498 0.540
C -1.131 -1.251 -0.048
C -1.960 -0.541 1.001
O -2.425 0.559 0.835
H 1.418 1.838 0.531
H 0.887 2.602 -0.991
H -0.277 1.634 -0.042
H 2.169 -1.011 0.522
H -1.591 -2.219 -0.252
H -1.120 -0.653 -0.961
H -2.092 -1.085 1.949

**CC(=O)OCSSCc1ccco1**

1: C1-C2-O4-C5 176°; C2-O4-C5-S6 -76°; O4-C5-S6-S7 -82°; C5-S6-S7-C8 -89°; S6-S7-C8-C9 60°, 0.000
2: C1-C2-O4-C5 172°; C2-O4-C5-S6 -134°; O4-C5-S6-S7 65°; C5-S6-S7-C8 90°; S6-S7-C8-C9 -58°, 0.031
3: C1-C2-O4-C5 172°; C2-O4-C5-S6 -101°; O4-C5-S6-S7 51°; C5-S6-S7-C8 77°; S6-S7-C8-C9 58°, 0.051
4: C1-C2-O4-C5 -178°; C2-O4-C5-S6 -176°; O4-C5-S6-S7 -73°; C5-S6-S7-C8 87°; S6-S7-C8-C9 67°, 0.084